Isomers of C10H17NO2 (computed, gas phase, 298.15 K, ±0.01 eV)

| isomer | enthalpy above the lowest of these (eV) |
| --- | --- |
| CO/C(CC1CCC1)=N\CC(C)=O | 0.156 |
| CO/C(CC1CCC1)=N/CC(C)=O | 0.000 |